## Computed tautomers (isolated molecules, 298.15 K, from a machine-learned potential, ±0.4 kcal/mol)

tautomer A: tautomer B | ΔH (A to B) (kcal/mol) | ΔG (A to B) (kcal/mol)
C=C(O)c1ccn[nH]1: CC(=O)c1ccn[nH]1 | -13.1 | -13.5
CC(O)=C1C=CN=N1: CC(=O)c1ccn[nH]1 | -23.3 | -23.7
CC(=O)C1C=CN=N1: CC(=O)c1ccn[nH]1 | -31.9 | -31.7
C=C(O)c1cc[nH]n1: CC(=O)c1ccn[nH]1 | -11.1 | -11.9